Bond strengths (computed, isolated molecules, 298.15 K, from a machine-learned potential, ±0.5 kcal/mol)

NCN1CC(C(=O)O)CC1=O:

| bond | radicals formed | bond dissociation enthalpy (kcal/mol) |
| --- | --- | --- |
| O-H | NCN1CC(C([O])=O)CC1=O + hydrogen atom ([H]) | 110.1 |
| C-O | NCN1CC([C]=O)CC1=O + hydroxyl radical ([OH]) | 109.9 |
| N-H | [NH]CN1CC(C(=O)O)CC1=O + hydrogen atom ([H]) | 101.3 |
| C-H | NCN1CC(C(=O)O)[CH]C1=O + hydrogen atom ([H]) | 96.4 |
| C-H | N[CH]N1CC(C(=O)O)CC1=O + hydrogen atom ([H]) | 93.2 |
| C-H | NCN1[CH]C(C(=O)O)CC1=O + hydrogen atom ([H]) | 91.8 |
| C-N | [CH2]N + O=C1CC(C(=O)O)C[N]1 | 90.5 |
| C-H | NCN1C[C](C(=O)O)CC1=O + hydrogen atom ([H]) | 90.1 |
| C-C | NCN1C[CH]CC1=O + O=[C]O | 89.6 |
| C-N | amino radical ([NH2]) + [CH2]N1CC(C(=O)O)CC1=O | 81.7 |

NCN1CC(C(F)(F)F)CC1=O:

| bond | radicals formed | bond dissociation enthalpy (kcal/mol) |
| --- | --- | --- |
| C-F | NCN1CC([C](F)F)CC1=O + fluorine atom ([F]) | 127.6 |
| N-H | [NH]CN1CC(C(F)(F)F)CC1=O + hydrogen atom ([H]) | 101.3 |
| C-H | NCN1C[C](C(F)(F)F)CC1=O + hydrogen atom ([H]) | 99.4 |
| C-C | NCN1C[CH]CC1=O + F[C](F)F | 98.1 |
| C-H | NCN1CC(C(F)(F)F)[CH]C1=O + hydrogen atom ([H]) | 96.5 |
| C-H | N[CH]N1CC(C(F)(F)F)CC1=O + hydrogen atom ([H]) | 93.0 |
| C-H | NCN1[CH]C(C(F)(F)F)CC1=O + hydrogen atom ([H]) | 92.0 |
| C-N | [CH2]N + O=C1CC(C(F)(F)F)C[N]1 | 91.1 |
| C-N | amino radical ([NH2]) + [CH2]N1CC(C(F)(F)F)CC1=O | 81.7 |

NCN1CC(C(N)=O)CC1=O:

| bond | radicals formed | bond dissociation enthalpy (kcal/mol) |
| --- | --- | --- |
| N-H | [NH]C(=O)C1CC(=O)N(CN)C1 + hydrogen atom ([H]) | 113.6 |
| N-H | [NH]CN1CC(C(N)=O)CC1=O + hydrogen atom ([H]) | 100.9 |
| C-N | NCN1CC([C]=O)CC1=O + amino radical ([NH2]) | 100.7 |
| C-H | NCN1CC(C(N)=O)[CH]C1=O + hydrogen atom ([H]) | 95.6 |
| C-H | N[CH]N1CC(C(N)=O)CC1=O + hydrogen atom ([H]) | 93.2 |
| C-H | NCN1[CH]C(C(N)=O)CC1=O + hydrogen atom ([H]) | 92.6 |
| C-H | NCN1C[C](C(N)=O)CC1=O + hydrogen atom ([H]) | 91.9 |
| C-N | [CH2]N + NC(=O)C1C[N]C(=O)C1 | 90.9 |
| C-C | NCN1C[CH]CC1=O + N[C]=O | 85.7 |
| C-N | amino radical ([NH2]) + [CH2]N1CC(C(N)=O)CC1=O | 82.3 |

NCN1CC(C2CC2)CC1=O:

| bond | radicals formed | bond dissociation enthalpy (kcal/mol) |
| --- | --- | --- |
| C-H | NCN1CC(C2[CH]C2)CC1=O + hydrogen atom ([H]) | 109.0 |
| C-H | NCN1CC([C]2CC2)CC1=O + hydrogen atom ([H]) | 106.6 |
| N-H | [NH]CN1CC(C2CC2)CC1=O + hydrogen atom ([H]) | 101.2 |
| C-C | NCN1C[CH]CC1=O + [CH]1CC1 | 97.2 |
| C-H | NCN1CC(C2CC2)[CH]C1=O + hydrogen atom ([H]) | 95.3 |
| C-H | NCN1C[C](C2CC2)CC1=O + hydrogen atom ([H]) | 94.9 |
| C-H | NCN1[CH]C(C2CC2)CC1=O + hydrogen atom ([H]) | 92.4 |
| C-H | N[CH]N1CC(C2CC2)CC1=O + hydrogen atom ([H]) | 92.3 |
| C-N | [CH2]N + O=C1CC(C2CC2)C[N]1 | 90.5 |
| C-N | amino radical ([NH2]) + [CH2]N1CC(C2CC2)CC1=O | 81.2 |

NCN1CC(Cc2ccccc2)CC1=O:

| bond | radicals formed | bond dissociation enthalpy (kcal/mol) |
| --- | --- | --- |
| C-H | NCN1CC(Cc2cc[c]cc2)CC1=O + hydrogen atom ([H]) | 113.1 |
| C-H | NCN1CC(Cc2c[c]ccc2)CC1=O + hydrogen atom ([H]) | 112.8 |
| C-H | NCN1CC(Cc2[c]cccc2)CC1=O + hydrogen atom ([H]) | 112.0 |
| C-C | [CH2]C1CC(=O)N(CN)C1 + phenyl radical ([c]1ccccc1) | 103.7 |
| N-H | [NH]CN1CC(Cc2ccccc2)CC1=O + hydrogen atom ([H]) | 101.4 |
| C-H | NCN1C[C](Cc2ccccc2)CC1=O + hydrogen atom ([H]) | 97.1 |
| C-H | NCN1CC(Cc2ccccc2)[CH]C1=O + hydrogen atom ([H]) | 95.6 |
| C-H | NCN1[CH]C(Cc2ccccc2)CC1=O + hydrogen atom ([H]) | 91.3 |
| C-N | [CH2]N + O=C1CC(Cc2ccccc2)C[N]1 | 91.0 |
| C-H | N[CH]N1CC(Cc2ccccc2)CC1=O + hydrogen atom ([H]) | 90.2 |
| C-H | NCN1CC([CH]c2ccccc2)CC1=O + hydrogen atom ([H]) | 89.6 |
| C-N | amino radical ([NH2]) + [CH2]N1CC(Cc2ccccc2)CC1=O | 81.4 |
| C-C | NCN1C[CH]CC1=O + benzyl radical ([CH2]c1ccccc1) | 76.7 |

NCN1CC(Cl)CC1=O:

| bond | radicals formed | bond dissociation enthalpy (kcal/mol) |
| --- | --- | --- |
| N-H | [NH]CN1CC(Cl)CC1=O + hydrogen atom ([H]) | 100.9 |
| C-H | NCN1C[C](Cl)CC1=O + hydrogen atom ([H]) | 96.1 |
| C-H | NCN1CC(Cl)[CH]C1=O + hydrogen atom ([H]) | 95.8 |
| C-H | N[CH]N1CC(Cl)CC1=O + hydrogen atom ([H]) | 92.6 |
| C-N | [CH2]N + O=C1CC(Cl)C[N]1 | 90.8 |
| C-H | NCN1[CH]C(Cl)CC1=O + hydrogen atom ([H]) | 89.4 |
| C-Cl | NCN1C[CH]CC1=O + chlorine atom ([Cl]) | 82.1 |
| C-N | amino radical ([NH2]) + [CH2]N1CC(Cl)CC1=O | 81.4 |